Bonds broken and formed, computed (isolated molecules, 298.15 K, bond dissociation enthalpies in kJ/mol, ±3 kJ/mol)

OCCc1c(OCC2CC2)oc(OC(F)(F)F)c1Br + CCl (chloromethane) -> C (methane) + OCCc1c(OCC2(Cl)CC2)oc(OC(F)(F)F)c1Br
Broken: H-C in OCCc1c(OCC2CC2)oc(OC(F)(F)F)c1Br 451, C-Cl in CCl (chloromethane) 350
Formed: H-C in C (methane) 438, C-Cl in OCCc1c(OCC2(Cl)CC2)oc(OC(F)(F)F)c1Br 386
ΔH = 801 - 824 = -23 kJ/mol